# Geometry (calculated, gas phase, Å, at the energy minimum)

## C=CCC(=O)c1cccc(C(=O)OC)c1, C12H12O3

Rotational constants (GHz): 0.951, 0.375, 0.280

27
C=CCC(=O)c1cccc(C(=O)OC)c1 C12H12O3
H 3.0229 2.7519 2.3465
C 2.2185 3.4358 2.0903
C 0.5550 -2.9742 -1.6424
C -1.5634 -1.6992 -1.5018
C 1.8280 -2.7205 -1.3467
H 2.4359 -3.4466 -0.8275
H 2.4876 3.9813 1.1899
C -2.5310 0.6402 1.2898
H -0.7468 -2.4901 -3.2661
H -1.3058 2.1221 2.2589
O 0.9990 2.7136 1.8862
C -2.5814 -0.3453 0.3158
H 0.6163 -0.1117 -0.8152
H 0.1120 -3.9206 -1.3541
O -2.5945 -2.3272 -1.6330
H 0.1875 -1.1194 -2.6427
C -1.4551 -0.6293 -0.4625
H -3.4061 0.8568 1.8853
H -3.4843 -0.9112 0.1368
H 2.2962 -1.7826 -1.6163
C -0.2800 0.0831 -0.2468
H 2.0175 4.1180 2.9078
O 2.0514 1.5803 0.2607
C -1.3544 1.3525 1.5035
C -0.2283 1.0707 0.7343
C 1.0590 1.7928 0.9136
C -0.3557 -2.0211 -2.3640

## CC(=O)c1c(C)cccc1[N+](=O)[O-], C9H9NO3

Rotational constants (GHz): 1.023, 0.891, 0.523

22
CC(=O)c1c(C)cccc1[N+](=O)[O-] C9H9NO3
H -0.8090 2.5518 -1.0323
C 0.2333 -0.0419 -0.1851
N -0.2305 -1.6367 -2.0153
O 1.8487 1.3224 -1.2264
H 1.8180 1.7152 1.4098
H 0.0136 2.4453 -2.6013
C -0.5666 -1.9907 1.6622
H 0.6884 1.6231 2.7690
C 0.7761 1.5673 1.6867
O 0.1799 -0.7908 -2.8000
C 0.2790 0.2380 1.1895
C -0.2033 -1.3005 -0.5858
H -1.2230 1.2433 -2.1382
C 0.6748 1.0501 -1.1356
C -0.6014 -2.2829 0.3095
H -0.8719 -2.7354 2.3823
H 0.2068 2.3926 1.2586
O -0.6577 -2.7325 -2.3394
C -0.4075 1.8681 -1.7837
C -0.1297 -0.7421 2.0908
H -0.0978 -0.5215 3.1492
H -0.9202 -3.2423 -0.0645